## Vibrations of C/C=C(/SC)C1CC1, C7H12S (calculated, isolated molecules, harmonic)

Harmonic vibrations (cm^-1): 14, 85, 113, 147, 171, 189, 227, 273, 307, 404, 472, 560, 665, 735, 799, 827, 849, 884, 932, 974, 984, 1001, 1005, 1057, 1061, 1083, 1119, 1131, 1182, 1209, 1230, 1328, 1351, 1401, 1414, 1472, 1474, 1492, 1494, 1496, 1511, 1676, 3034, 3046, 3090, 3137, 3138, 3141, 3143, 3147, 3149, 3163, 3228, 3241
Zero-point energy: 107.9 kcal/mol
Entropy at 298.15 K (vibrations below 60 cm^-1 counted as 60): 409.7 J/(mol K)
Rotational constants (GHz): 2.063, 1.450, 0.970